Bond strengths, calculated (gas phase, 298.15 K, some bonds left out, ±2 kJ/mol)

CC(=O)C(O)[Si](C)(C)C

bond  radicals formed                                 bond dissociation enthalpy (kJ/mol)
C-Si  CC(=O)[CH]O + C[Si](C)C                         297
C-H   CC(=O)[C](O)[Si](C)(C)C + hydrogen atom, [H]    332
C-C   acetyl radical, C[C]=O + C[Si](C)(C)[CH]O       333
C-C   methyl radical, [CH3] + C[Si](C)(C)C(O)[C]=O    362
C-O   CC(=O)[CH][Si](C)(C)C + hydroxyl radical, [OH]  364
C-Si  CC(=O)C(O)[Si](C)C + methyl radical, [CH3]      387
O-H   CC(=O)C([O])[Si](C)(C)C + hydrogen atom, [H]    402
C-H   [CH2]C(=O)C(O)[Si](C)(C)C + hydrogen atom, [H]  403
C-H   [CH2][Si](C)(C)C(O)C(C)=O + hydrogen atom, [H]  421

CC(=O)C(O)c1ccc(C#N)cc1

bond  radicals formed                                   bond dissociation enthalpy (kJ/mol)
C-C   acetyl radical, C[C]=O + N#Cc1ccc([CH]O)cc1       285
C-H   CC(=O)[C](O)c1ccc(C#N)cc1 + hydrogen atom, [H]    315
C-C   CC(=O)[CH]O + N#Cc1cc[c]cc1                       354
C-C   methyl radical, [CH3] + N#Cc1ccc(C(O)[C]=O)cc1    371
C-H   [CH2]C(=O)C(O)c1ccc(C#N)cc1 + hydrogen atom, [H]  404
O-H   CC(=O)C([O])c1ccc(C#N)cc1 + hydrogen atom, [H]    447
C-H   CC(=O)C(O)c1[c]cc(C#N)cc1 + hydrogen atom, [H]    473
C-H   CC(=O)C(O)c1c[c]c(C#N)cc1 + hydrogen atom, [H]    479
C-C   CC(=O)C(O)c1cc[c]cc1 + [C]#N                      559